Computed proton affinities (isolated molecules, 298.15 K, ±0.4 kcal/mol):

**CC=NCN**

ion formed   atom  proton affinity (kcal/mol)
CC=[NH+]CN   N     227.3
CC=NC[NH3+]  N     218.7

**CC=NCNC(C)=O**

ion formed        atom  proton affinity (kcal/mol)
CC=[NH+]CNC(C)=O  N     226.8
CC=NCNC(C)=[OH+]  O     215.7

**CC=NCO**

ion formed  atom  proton affinity (kcal/mol)
CC=[NH+]CO  N     221.2

**CC=NCS(C)(=O)=O**

ion formed           atom  proton affinity (kcal/mol)
CC=[NH+]CS(C)(=O)=O  N     215.3